Calculated acidities of C=Cc1ccc(S)o1 (gas phase, 298.15 K, ±1.9 kJ/mol)

| ion formed | atom | deprotonation enthalpy (kJ/mol) |
| --- | --- | --- |
| C=Cc1ccc([S-])o1 | S | 1390 |